Isomers of C6H13BrOS, calculated (isolated molecules, 298.15 K, machine-learned potential, ±0.19 kcal/mol)

isomer: ΔH relative to the lowest isomer listed (kcal/mol)
CC(C)C[C@H](Br)[S@](C)=O: 0.6
CC(C)C[C@H](Br)[S@@](C)=O: 0.0